# Effects of one substituent, computed (isolated molecules, 298.15 K, ±0.6 kcal/mol)

## Bond dissociation enthalpy

substituent	molecule	product	bond dissociation enthalpy (kcal/mol)
benzyl	C#CCC(CN)CCc1ccccc1	C#CCC([CH]N)CCc1ccccc1 + [H]	91.0
cyclopropyl	C#CCC(CN)CC1CC1	C#CCC([CH]N)CC1CC1 + [H]	92.0
4-methylphenyl	C#CCC(CN)Cc1ccc(C)cc1	C#CCC([CH]N)Cc1ccc(C)cc1 + [H]	92.2
propynyl	C#CCC(CN)CC#CC	C#CCC([CH]N)CC#CC + [H]	92.7
H	C#CCC(C)CN	C#CCC(C)[CH]N + [H]	92.7
dimethylphosphino	C#CCC(CN)CP(C)C	C#CCC([CH]N)CP(C)C + [H]	93.0

## Proton affinity

substituent	molecule	product	proton affinity (kcal/mol)
trifluoromethyl	COc1cccc(C(=O)OCC(F)(F)F)c1	COc1cccc(C(=[OH+])OCC(F)(F)F)c1	196.8
methylsulfonyl	COc1cccc(C(=O)OCS(C)(=O)=O)c1	COc1cccc(C(=[OH+])OCS(C)(=O)=O)c1	199.1
mercapto	COc1cccc(C(=O)OCS)c1	COc1cccc(C(=[OH+])OCS)c1	202.6
ethynyl	C#CCOC(=O)c1cccc(OC)c1	C#CCOC(=[OH+])c1cccc(OC)c1	203.4
hydroxy	COc1cccc(C(=O)OCO)c1	COc1cccc(C(=[OH+])OCO)c1	204.0
methyl	CCOC(=O)c1cccc(OC)c1	CCOC(=[OH+])c1cccc(OC)c1	206.6
methoxy	COCOC(=O)c1cccc(OC)c1	COCOC(=[OH+])c1cccc(OC)c1	207.6
isopropyl	COc1cccc(C(=O)OCC(C)C)c1	COc1cccc(C(=[OH+])OCC(C)C)c1	207.7
cyclopropyl	COc1cccc(C(=O)OCC2CC2)c1	COc1cccc(C(=[OH+])OCC2CC2)c1	208.0
phenyl	COc1cccc(C(=O)OCc2ccccc2)c1	COc1cccc(C(=[OH+])OCc2ccccc2)c1	209.4
acetyl	COc1cccc(C(=O)OCC(C)=O)c1	COc1cccc(C(=[OH+])OCC(C)=O)c1	209.7
hydroxymethyl	COc1cccc(C(=O)OCCO)c1	COc1cccc(C(=[OH+])OCCO)c1	213.6

substituent	molecule	product	proton affinity (kcal/mol)
cyanomethyl	N#CCC(C=O)CB(O)O	N#CCC(C=[OH+])CB(O)O	188.0
carboxy	O=CC(CB(O)O)C(=O)O	O=C(O)C(C=[OH+])CB(O)O	190.4
methylsulfonyl	CS(=O)(=O)C(C=O)CB(O)O	CS(=O)(=O)C(C=[OH+])CB(O)O	193.7
4-methylphenyl	Cc1ccc(C(C=O)CB(O)O)cc1	Cc1ccc(C(C=[OH+])CB(O)O)cc1	200.6
H	O=CCCB(O)O	OB(O)CCC=[OH+]	201.4
isopropyl	CC(C)C(C=O)CB(O)O	CC(C)C(C=[OH+])CB(O)O	204.5